A distorted molecule: calculated positions (bohr) and forces (hartree/bohr, ±0.00018); atoms in the order of the SMILES, hydrogens last

**CP(C)/C=C\S**

Energy above the relaxed shape: 0.0975 hartree

Positions:
C1 -0.857 0.937 -3.552
P2 0.317 1.451 -0.194
C3 3.675 0.579 -0.466
C4 -0.832 -1.439 1.253
C5 -2.502 -1.714 3.337
S6 -3.836 0.877 5.198
H7 -2.524 0.899 -3.596
H8 0.107 -1.259 -4.162
H9 0.047 2.138 -4.643
H10 4.435 0.734 1.528
H11 4.648 2.007 -1.327
H12 3.970 -1.354 -1.053
H13 -0.461 -3.490 0.320
H14 -2.882 -3.538 3.968
H15 -2.311 2.515 3.910

Forces:
C1 0.2561 -0.1211 0.0678
P2 -0.0095 -0.0076 -0.0094
C3 -0.0231 -0.0213 0.0640
C4 -0.0397 -0.0577 0.0260
C5 0.0420 0.0577 -0.0441
S6 0.0241 -0.0177 -0.0250
H7 -0.2479 -0.0046 -0.0116
H8 -0.0343 0.0627 0.0154
H9 0.0364 0.0622 -0.0558
H10 -0.0107 -0.0064 -0.0167
H11 0.0268 0.0301 -0.0378
H12 0.0037 -0.0001 -0.0106
H13 -0.0013 0.0511 0.0192
H14 -0.0126 -0.0262 0.0106
H15 -0.0100 -0.0011 0.0078

Bond to hydrogen, length, relaxed length, force on H away from its neighbour:
C1–H7 1.668 2.057 0.2482
C1–H8 2.475 2.062 -0.0728
C1–H9 1.857 2.061 0.0907
C3–H10 2.140 2.056 -0.0198
C3–H11 1.931 2.059 0.0526
C3–H12 2.042 2.062 0.0037
C4–H13 2.284 2.054 -0.0540
C5–H14 1.967 2.048 0.0301
S6–H15 2.582 2.534 -0.0105